Relaxed molecules: calculated positions (Å); atoms in the order of the SMILES, hydrogens last

COC(=O)c1ccc(C2CC2)cc1

Double bond: C3=O4
Aromatic bonds: C5:C6, C5:C13, C6:C7, C7:C8, C8:C12, C12:C13

Angles: C1–O2–C3 114°, O2–C3–O4 123°, O2–C3–C5 113°, O4–C3–C5 124°, C3–C5–C6 122°, C3–C5–C13 118°, C6–C5–C13 120°, C5–C6–C7 120°, C6–C7–C8 121°, C7–C8–C9 122°, C7–C8–C12 118°, C9–C8–C12 119°, C8–C9–C10 121°, C8–C9–C11 121°, C10–C9–C11 59°, C9–C10–C11 60°, C9–C11–C10 60°, C8–C12–C13 121°, C5–C13–C12 120°

atom x y z
C1 3.091 3.675 -0.793
O2 2.049 2.697 -0.718
C3 2.294 1.700 0.149
O4 3.305 1.634 0.805
C5 1.193 0.708 0.202
C6 0.043 0.825 -0.577
C7 -0.957 -0.131 -0.488
C8 -0.834 -1.221 0.378
C9 -1.887 -2.255 0.497
C10 -2.691 -2.673 -0.711
C11 -3.345 -1.882 0.376
C12 0.323 -1.326 1.153
C13 1.328 -0.375 1.068
H14 4.021 3.214 -1.113
H15 2.753 4.404 -1.521
H16 3.241 4.142 0.177
H17 -0.064 1.664 -1.248
H18 -1.843 -0.023 -1.100
H19 -1.660 -3.040 1.204
H20 -2.468 -2.171 -1.641
H21 -2.943 -3.718 -0.804
H22 -4.043 -2.386 1.026
H23 -3.566 -0.843 0.185
H24 0.434 -2.164 1.828
H25 2.224 -0.453 1.666

CC#C[C@H](O)/C=C\C(=O)SC

Double bonds: C6=C7, C8=O9
Triple bond: C2#C3

Angles: C1–C2–C3 179°, C2–C3–C4 178°, C3–C4–O5 109°, C3–C4–C6 110°, O5–C4–C6 111°, C4–C6–C7 125°, C6–C7–C8 124°, C7–C8–O9 125°, C7–C8–S10 113°, O9–C8–S10 122°, C8–S10–C11 99°

C4 [C@H]: H15, O5, C6 anticlockwise seen from C3
C6=C7 Z: C4 and C8 on the same side

atom x y z
C1 2.116 1.112 4.317
C2 1.398 0.907 3.063
C3 0.798 0.760 2.028
C4 0.085 0.541 0.769
O5 -1.094 1.328 0.768
C6 -0.232 -0.932 0.593
C7 -0.635 -1.503 -0.550
C8 -0.841 -0.765 -1.810
O9 -0.923 0.447 -1.904
S10 -0.972 -1.828 -3.209
C11 -1.215 -0.580 -4.479
H12 1.519 1.711 5.002
H13 3.057 1.628 4.143
H14 2.332 0.160 4.798
H15 0.732 0.853 -0.057
H16 -1.386 1.324 -0.153
H17 -0.120 -1.559 1.468
H18 -0.820 -2.569 -0.584
H19 -2.070 0.039 -4.224
H20 -1.396 -1.111 -5.409
H21 -0.329 0.040 -4.567